Electron affinities of radicals, computed (gas phase, 298.15 K, ±2 kJ/mol):

| radical | anion | electron affinity (kJ/mol) |
| --- | --- | --- |
| CC([NH])CC(F)(F)F | CC([NH-])CC(F)(F)F | 119.3 |
| [CH2]C(=O)N(C)CP(C)C | [CH2-]C(=O)N(C)CP(C)C | 169.7 |
| NCc1ncc([S])cn1 | NCc1ncc([S-])cn1 | 278.5 |
| [C]#CCOCF | [C-]#CCOCF | 326.0 |
| NCCCP([O])(=O)O | NCCCP(=O)([O-])O | 380.7 |
| [O]C(=O)CCO[N+](=O)[O-] | O=C([O-])CCO[N+](=O)[O-] | 383.2 |